Reaction thermochemistry (calculated, gas phase, 298.15 K, ±0.6 kcal/mol):

| reaction | type | heat of reaction (kcal/mol) |
| --- | --- | --- |
| CN=C(C)C(C)C + ClCl = CC(=NCCl)C(C)C + Cl | chlorination of a saturated carbon | -28.9 |
| C=Cc1ccnnn1 + ClCl = C=Cc1cc(Cl)nnn1 + Cl | chlorination of the aromatic ring | -29.2 |
| SCSc1ncccn1 + ClCl = SCSc1ncc(Cl)cn1 + Cl | chlorination of the aromatic ring | -26.9 |
| COC(=O)C(C)OO + [H][H] = COC(=O)C(C)O + O | reduction of the hydroperoxide with hydrogen | -76.3 |
| c1cc2cocc2cn1 + ClCl = Clc1cncc2cocc12 + Cl | chlorination of the aromatic ring | -29.0 |
| CN(C)C1OCCC1N + ClCl = CN(CCl)C1OCCC1N + Cl | chlorination of a saturated carbon | -33.1 |
| CON1CC(C)CC1=O + ClCl = CON1CC(C)C(Cl)C1=O + Cl | chlorination of a saturated carbon | -27.0 |
| C#CCC#CCC + ClCl = C#CC(Cl)C#CCC + Cl | chlorination of a saturated carbon | -23.5 |